Relaxed molecules: computed positions (Å); atoms in the order of the SMILES, hydrogens last

CC(=O)O/C=C/COO

atom,x (Å),y (Å),z (Å)
C1,-1.38,3.00,-0.89
C2,-0.22,2.10,-0.61
O3,0.93,2.32,-0.87
O4,-0.66,0.94,-0.02
C5,0.30,-0.01,0.27
C6,-0.04,-1.11,0.92
C7,0.97,-2.17,1.22
O8,0.73,-3.38,0.51
O9,1.08,-3.12,-0.87
H10,-2.06,2.52,-1.59
H11,-1.94,3.17,0.03
H12,-1.02,3.94,-1.30
H13,1.30,0.23,-0.07
H14,-1.07,-1.27,1.22
H15,1.98,-1.82,1.02
H16,0.90,-2.49,2.26
H17,0.22,-2.86,-1.24

COC(=S)CC(C)C

atom,x (Å),y (Å),z (Å)
C1,-1.20,-3.00,-0.45
O2,-0.60,-1.90,0.25
C3,0.43,-1.29,-0.32
S4,1.09,-1.69,-1.76
C5,0.90,-0.13,0.52
C6,0.51,1.22,-0.09
C7,1.06,2.34,0.78
C8,-1.00,1.34,-0.26
H9,-2.00,-3.34,0.19
H10,-1.57,-2.66,-1.41
H11,-0.46,-3.78,-0.60
H12,1.98,-0.19,0.61
H13,0.46,-0.22,1.52
H14,0.98,1.27,-1.08
H15,2.14,2.28,0.88
H16,0.62,2.30,1.78
H17,0.81,3.32,0.34
H18,-1.39,0.58,-0.93
H19,-1.50,1.24,0.71
H20,-1.26,2.32,-0.67